## Geometry, calculated (gas phase, Å, at the energy minimum)

13
C3H7BrOSi
H 0.05 0.22 1.94
Si 0.14 -0.62 0.73
H 1.42 2.12 0.63
C 0.66 0.49 -0.67
H 1.10 -1.72 0.93
H 0.88 0.07 -1.65
O -0.14 1.70 -0.74
C 1.23 1.82 -0.39
H 1.85 2.28 -1.15
Br -1.40 -2.46 -1.24
H -1.94 -1.98 1.14
H -2.28 -0.57 0.12
C -1.55 -1.34 0.35
SMILES: BrC[SiH2][C@@H]1CO1

16
C5H10Si
C 2.65 1.65 -2.22
H -1.55 -2.70 0.51
C -2.10 -1.79 0.77
Si -0.93 -0.39 1.15
H -0.06 -0.74 2.30
H -0.47 0.23 -1.19
H -1.69 0.82 1.51
H -2.75 -1.54 -0.07
C 1.97 1.44 -1.25
C 0.16 -0.01 -0.33
H 0.72 -0.90 -0.61
H -2.73 -2.02 1.63
C 1.14 1.15 -0.08
H 1.78 0.91 0.77
H 0.59 2.05 0.19
H 3.25 1.84 -3.08
SMILES: C#CCC[SiH2]C